# Conformers (calculated, isolated molecules, atoms numbered as in the SMILES, hydrogens last, ±0.1 kcal/mol)

## COCC[C@@H](C)S

| conformer | shape | ΔE (kcal/mol) |
| --- | --- | --- |
| 1 | C1-O2-C3-C4 179°; O2-C3-C4-C5 -60°; C3-C4-C5-C6 170°; C4-C5-S7-H19 174° | 0.00 |
| 2 | C1-O2-C3-C4 179°; O2-C3-C4-C5 56°; C3-C4-C5-C6 57°; C4-C5-S7-H19 -65° | 0.19 |
| 3 | C1-O2-C3-C4 -180°; O2-C3-C4-C5 -176°; C3-C4-C5-C6 172°; C4-C5-S7-H19 -64° | 0.68 |
| 4 | C1-O2-C3-C4 180°; O2-C3-C4-C5 70°; C3-C4-C5-C6 160°; C4-C5-S7-H19 46° | 0.99 |
| 5 | C1-O2-C3-C4 -79°; O2-C3-C4-C5 -60°; C3-C4-C5-C6 168°; C4-C5-S7-H19 -66° | 1.14 |

## CCN1[C@@H](C)C[C@@H]2CCN(C)C[C@@H]21

| conformer | shape | ΔE (kcal/mol) |
| --- | --- | --- |
| 1 | C1-C2-N3-C4 62°; C6 on C7 equatorial; C11 on N10 equatorial; N3 on C13 axial | 0.00 |
| 2 | C1-C2-N3-C4 60° | 1.50 |
| 3 | C1-C2-N3-C4 -89°; C6 on C7 equatorial; C11 on N10 equatorial; N3 on C13 axial | 1.51 |
| 4 | C1-C2-N3-C4 151° | 2.86 |
| 5 | C1-C2-N3-C4 172°; C6 on C7 equatorial; C11 on N10 equatorial; N3 on C13 axial | 3.03 |

## CCN1[C@@H]2CN(C)CC[C@@H]2C[C@@H]1C

| conformer | shape | ΔE (kcal/mol) |
| --- | --- | --- |
| 1 | C1-C2-N3-C4 69°; N3 on C4 equatorial; C7 on N6 equatorial; C11 on C10 axial | 0.00 |
| 2 | C1-C2-N3-C4 103°; N3 on C4 axial; C7 on N6 equatorial; C11 on C10 equatorial | 1.21 |
| 3 | C1-C2-N3-C4 89° | 3.60 |